Conformers (computed, isolated molecules, atoms numbered as in the SMILES, hydrogens last, machine-learned potential, ±0.004 eV):

**CO[C@@H](CO)CB(O)O**

| conformer | shape | energy above the lowest (eV) |
| --- | --- | --- |
| 1 | C1-O2-C3-C4 166°; O2-C3-C4-O5 -58°; C3-C4-O5-H16 49°; O2-C3-C6-B7 -40°; C3-C6-B7-O8 -80°; hydrogen bond O5-H···O2 2.23 Å | 0.000 |
| 2 | C1-O2-C3-C4 82°; O2-C3-C4-O5 174°; C3-C4-O5-H16 55°; O2-C3-C6-B7 171°; C3-C6-B7-O8 145° | 0.032 |
| 3 | C1-O2-C3-C4 58°; O2-C3-C4-O5 54°; C3-C4-O5-H16 55°; O2-C3-C6-B7 56°; C3-C6-B7-O8 -108° | 0.084 |

**CO[C@@H](CO)CC(=O)O**

| conformer | shape | energy above the lowest (eV) |
| --- | --- | --- |
| 1 | C1-O2-C3-C4 93°; O2-C3-C4-O5 58°; C3-C4-O5-H16 -50°; O2-C3-C6-C7 67°; C3-C6-C7-O8 23° | 0.000 |
| 2 | C1-O2-C3-C4 79°; O2-C3-C4-O5 55°; C3-C4-O5-H16 -47°; O2-C3-C6-C7 168°; C3-C6-C7-O8 -5° | 0.016 |
| 3 | C1-O2-C3-C4 166°; O2-C3-C4-O5 -57°; C3-C4-O5-H16 49°; O2-C3-C6-C7 85°; C3-C6-C7-O8 28°; hydrogen bond O5-H···O2 2.23 Å | 0.030 |
| 4 | C1-O2-C3-C4 156°; O2-C3-C4-O5 -61°; C3-C4-O5-H16 54°; O2-C3-C6-C7 173°; C3-C6-C7-O8 104° | 0.051 |
| 5 | C1-O2-C3-C4 154°; O2-C3-C4-O5 167°; C3-C4-O5-H16 53°; O2-C3-C6-C7 162°; C3-C6-C7-O8 -13°; hydrogen bond O5-H···O8 2.30 Å | 0.069 |